# Bond strengths, calculated (isolated molecules, 298.15 K, machine-learned potential, ±1.9 kJ/mol)

## CP(C)C1=NOCC1

bond: radicals formed, bond dissociation enthalpy (kJ/mol)
C-H: [CH2]P(C)C1=NOCC1 + [H], 411
C-H: CP(C)C1=NO[CH]C1 + [H], 390
C-P: C[P]C + [C]1=NOCC1, 370
C-H: CP(C)C1=NOC[CH]1 + [H], 352
C-P: [CH3] + C[P]C1=NOCC1, 294

## C=C(C)CNC(=O)CN

C-H: [CH]=C(C)CNC(=O)CN + [H], 469
N-H: C=C(C)C[N]C(=O)CN + [H], 457
C-C: C=[C]CNC(=O)CN + [CH3], 424
N-H: C=C(C)CNC(=O)C[NH] + [H], 417
C-N: C=C(C)C[NH] + NC[C]=O, 411
C-C: C=[C]C + [CH2]NC(=O)CN, 384
C-H: [CH2]C(=C)CNC(=O)CN + [H], 373
C-H: C=C(C)CNC(=O)[CH]N + [H], 366
C-N: [CH2]C(=C)C + [NH]C(=O)CN, 354
C-N: [CH2]C(=O)NCC(=C)C + [NH2], 353
C-C: C=C(C)CN[C]=O + [CH2]N, 345
C-H: C=C(C)[CH]NC(=O)CN + [H], 339

## C=CCC=CCCl

C-H: [CH]=CCC=CCCl + [H], 466
C-H: C=CCC=[C]CCl + [H], 456
C-H: C=CC[C]=CCCl + [H], 456
C-H: C=[C]CC=CCCl + [H], 453
C-C: [CH]=CCC=C + [CH2]Cl, 417
C-C: [CH2]C=C + [CH]=CCCl, 364
C-C: [CH]=C + [CH2]C=CCCl, 358
C-H: C=CCC=C[CH]Cl + [H], 353
C-H: C=C[CH]C=CCCl + [H], 315
C-Cl: [CH2]C=CCC=C + [Cl], 292

## C=CC=C(F)C(=O)CF

C-F: C=CC=[C]C(=O)CF + [F], 518
C-C: [CH]=C + [CH]=C(F)C(=O)CF, 505
C-H: [CH]=CC=C(F)C(=O)CF + [H], 472
C-H: C=C[C]=C(F)C(=O)CF + [H], 447
C-F: [CH2]C(=O)C(F)=CC=C + [F], 425
C-H: C=[C]C=C(F)C(=O)CF + [H], 415
C-C: C=CC=[C]F + O=[C]CF, 413
C-H: C=CC=C(F)C(=O)[CH]F + [H], 378
C-C: C=CC=C(F)[C]=O + [CH2]F, 347

## O=C=NCCCO

O-H: [O]CCCN=C=O + [H], 442
C-H: O=C=NC[CH]CO + [H], 422
C-O: [CH2]CCN=C=O + [OH], 399
C-H: O=C=NCC[CH]O + [H], 397
C-H: O=C=N[CH]CCO + [H], 394
C-N: [N]=C=O + [CH2]CCO, 390
C-C: [CH2]CN=C=O + [CH2]O, 371
C-C: [CH2]N=C=O + [CH2]CO, 356

## CCC1(C)OCCO1

C-H: [CH2]C1(CC)OCCO1 + [H], 434
C-H: [CH2]CC1(C)OCCO1 + [H], 426
C-H: C[CH]C1(C)OCCO1 + [H], 420
C-H: CCC1(C)O[CH]CO1 + [H], 399
C-C: [CH3] + [CH2]C1(C)OCCO1, 386
C-C: CC[C]1OCCO1 + [CH3], 365
C-C: [CH2]C + C[C]1OCCO1, 359